## Calculated electron affinities of radicals (gas phase, 298.15 K, ±0.02 eV)

radical,anion,electron affinity (eV)
CC(C)c1cccc(C[NH])n1,CC(C)c1cccc(C[NH-])n1,1.014
CC(C)c1cccc([NH])n1,CC(C)c1cccc([NH-])n1,2.027
CC(C)c1cccc([O])n1,CC(C)c1cccc([O-])n1,2.710